Vibrations, calculated (gas phase, harmonic):

CN[C@H]1C[C@@H]([N+](=O)[O-])C[C@@H](OC(F)(F)F)NO1, C7H12F3N3O4:

Harmonic vibrations (cm^-1): 22, 34, 46, 75, 90, 110, 121, 153, 178, 179, 225, 262, 275, 280, 327, 348, 408, 427, 450, 504, 524, 552, 573, 624, 624, 672, 708, 729, 736, 766, 823, 865, 870, 916, 962, 969, 989, 1016, 1028, 1058, 1099, 1114, 1142, 1161, 1167, 1177, 1194, 1221, 1258, 1280, 1285, 1308, 1319, 1327, 1359, 1374, 1388, 1397, 1402, 1420, 1425, 1463, 1480, 1495, 1499, 1500, 1513, 1538, 1611, 3028, 3044, 3059, 3087, 3089, 3099, 3108, 3127, 3134, 3145, 3531, 3545
Zero-point energy: 582.8 kJ/mol
Entropy at 298.15 K (vibrations below 60 cm^-1 counted as 60): 539.7 J/(mol K)
Rotational constants (GHz): 0.553, 0.299, 0.213

O=[N+]([O-])c1ccc(C[C@H](Cl)CO)cc1, C9H10ClNO3:

Harmonic vibrations (cm^-1): 32, 43, 52, 59, 119, 162, 194, 228, 255, 310, 351, 372, 397, 410, 419, 508, 529, 610, 640, 648, 694, 724, 769, 821, 855, 869, 881, 889, 948, 985, 998, 1003, 1036, 1079, 1123, 1130, 1134, 1191, 1198, 1224, 1233, 1259, 1331, 1343, 1347, 1363, 1387, 1404, 1426, 1449, 1492, 1507, 1535, 1586, 1650, 1655, 3045, 3070, 3091, 3108, 3127, 3180, 3190, 3234, 3234, 3813
Zero-point energy: 484.2 kJ/mol
Entropy at 298.15 K (vibrations below 60 cm^-1 counted as 60): 482.4 J/(mol K)
Rotational constants (GHz): 1.724, 0.248, 0.229

C/N=C(/CS(C)(=O)=O)[Si](C)(C)C, C7H17NO2SSi:

Harmonic vibrations (cm^-1): 42, 61, 77, 91, 110, 130, 140, 159, 177, 192, 197, 210, 214, 226, 243, 258, 271, 302, 347, 376, 451, 481, 491, 536, 632, 668, 691, 702, 705, 714, 772, 779, 794, 870, 872, 874, 887, 976, 982, 1047, 1076, 1117, 1157, 1186, 1208, 1259, 1289, 1291, 1298, 1353, 1366, 1438, 1442, 1454, 1456, 1463, 1464, 1465, 1470, 1474, 1484, 1493, 1505, 1651, 3027, 3029, 3031, 3033, 3064, 3073, 3103, 3106, 3108, 3110, 3115, 3127, 3129, 3131, 3140, 3173, 3180
Zero-point energy: 623.8 kJ/mol
Entropy at 298.15 K (vibrations below 60 cm^-1 counted as 60): 543.1 J/(mol K)
Rotational constants (GHz): 1.072, 0.519, 0.436

CSC/C=C/NC(C)=O, C6H11NOS:

Harmonic vibrations (cm^-1): 22, 38, 60, 83, 113, 140, 173, 249, 260, 323, 347, 433, 502, 520, 620, 636, 706, 756, 834, 869, 958, 978, 985, 995, 1011, 1058, 1099, 1175, 1226, 1253, 1272, 1314, 1331, 1356, 1407, 1464, 1474, 1478, 1492, 1496, 1537, 1726, 1765, 3042, 3049, 3057, 3105, 3130, 3137, 3147, 3152, 3157, 3212, 3648
Zero-point energy: 432.9 kJ/mol
Entropy at 298.15 K (vibrations below 60 cm^-1 counted as 60): 449.7 J/(mol K)
Rotational constants (GHz): 3.510, 0.484, 0.466

CC(C)(CC=O)[C@H]1CCCS[C@H]1Cl, C10H17ClOS:

Harmonic vibrations (cm^-1): 64, 79, 104, 130, 151, 172, 192, 214, 232, 253, 280, 300, 328, 332, 347, 373, 392, 425, 445, 513, 582, 676, 697, 709, 719, 790, 794, 830, 873, 904, 930, 955, 959, 987, 999, 1033, 1043, 1063, 1077, 1124, 1138, 1181, 1202, 1223, 1224, 1254, 1279, 1303, 1310, 1327, 1340, 1366, 1376, 1389, 1400, 1402, 1419, 1431, 1453, 1471, 1487, 1492, 1498, 1512, 1516, 1534, 1782, 2905, 3006, 3024, 3026, 3031, 3036, 3043, 3050, 3069, 3078, 3093, 3096, 3107, 3113, 3136, 3141, 3143
Zero-point energy: 672.8 kJ/mol
Entropy at 298.15 K (vibrations below 60 cm^-1 counted as 60): 488.0 J/(mol K)
Rotational constants (GHz): 1.110, 0.393, 0.359

CC(C)(CC=O)[C@H]1CCCS[C@@H]1Cl, C10H17ClOS:

Harmonic vibrations (cm^-1): 49, 82, 117, 125, 164, 182, 193, 216, 241, 271, 289, 301, 329, 338, 350, 375, 390, 433, 453, 492, 648, 677, 692, 714, 729, 747, 782, 842, 854, 889, 927, 950, 957, 984, 1003, 1016, 1029, 1057, 1087, 1133, 1157, 1167, 1193, 1221, 1234, 1258, 1278, 1292, 1318, 1324, 1355, 1382, 1385, 1389, 1403, 1406, 1420, 1428, 1454, 1471, 1486, 1494, 1500, 1505, 1517, 1529, 1780, 2908, 3006, 3032, 3034, 3036, 3036, 3047, 3057, 3071, 3085, 3101, 3105, 3111, 3124, 3132, 3134, 3146
Zero-point energy: 673.6 kJ/mol
Entropy at 298.15 K (vibrations below 60 cm^-1 counted as 60): 484.1 J/(mol K)
Rotational constants (GHz): 0.816, 0.548, 0.439